## Computed reaction enthalpies from bond strengths (gas phase, 298.15 K, bond dissociation enthalpies in kJ/mol, from a machine-learned potential, ±2 kJ/mol)

CS(=O)(=O)c1cocc1C(F)(F)F + chloromethane, CCl → methane, C + CS(=O)(=O)c1c(C(F)(F)F)coc1Cl: ΔH 3.3 kJ/mol
  broken: H-C in CS(=O)(=O)c1cocc1C(F)(F)F 514.1, C-Cl in chloromethane, CCl 349.7
  formed: H-C in methane, C 438.0, C-Cl in CS(=O)(=O)c1c(C(F)(F)F)coc1Cl 422.5

CS(=O)(=O)c1cocc1S(C)(=O)=O + hydrogen chloride, Cl → CS(=O)(=O)c1cocc1S(=O)(=O)CCl + hydrogen, [H][H]: ΔH 88.8 kJ/mol
  broken: C-H in CS(=O)(=O)c1cocc1S(C)(=O)=O 437.4, Cl-H in hydrogen chloride, Cl 431.1
  formed: C-Cl in CS(=O)(=O)c1cocc1S(=O)(=O)CCl 344.3, H-H in hydrogen, [H][H] 435.4

CSc1cocc1Br + ammonia, N → NBr + CSc1ccoc1: ΔH 93.0 kJ/mol
  broken: Br-C in CSc1cocc1Br 366.1, N-H in ammonia, N 448.6
  formed: Br-N in NBr 217.8, C-H in CSc1ccoc1 503.9